**Bond dissociation enthalpy by substituent (calculated, isolated molecules, 298.15 K, ±0.5 kcal/mol)**

substituent	molecule	product	bond dissociation enthalpy (kcal/mol)
methoxymethyl	COCCCCOC(F)(F)F	COCCC[CH]OC(F)(F)F + [H]	99.0
allyl	C=CCCCCOC(F)(F)F	C=CCCC[CH]OC(F)(F)F + [H]	98.8
formyl	O=CCCCOC(F)(F)F	O=CCC[CH]OC(F)(F)F + [H]	99.6
4-chlorophenyl	FC(F)(F)OCCCc1ccc(Cl)cc1	FC(F)(F)O[CH]CCc1ccc(Cl)cc1 + [H]	99.4
dihydroxyboryl	OB(O)CCCOC(F)(F)F	OB(O)CC[CH]OC(F)(F)F + [H]	99.5
chloro	FC(F)(F)OCCCCl	FC(F)(F)O[CH]CCCl + [H]	99.6
bromo	FC(F)(F)OCCCBr	FC(F)(F)O[CH]CCBr + [H]	99.6
amino	NCCCOC(F)(F)F	NCC[CH]OC(F)(F)F + [H]	99.4
H	CCCOC(F)(F)F	CC[CH]OC(F)(F)F + [H]	99.3

substituent	molecule	product	bond dissociation enthalpy (kcal/mol)
cyclopropyl	NCC(CC1CC1)C1CC1	N[CH]C(CC1CC1)C1CC1 + [H]	92.3
H	CC(CN)C1CC1	CC([CH]N)C1CC1 + [H]	92.6
propynyl	CC#CCC(CN)C1CC1	CC#CCC([CH]N)C1CC1 + [H]	93.2
4-aminophenyl	NCC(Cc1ccc(N)cc1)C1CC1	N[CH]C(Cc1ccc(N)cc1)C1CC1 + [H]	91.9
amino	NCC(CN)C1CC1	N[CH]C(CN)C1CC1 + [H]	90.6
methoxy	COCC(CN)C1CC1	COCC([CH]N)C1CC1 + [H]	93.5
phenoxy	NCC(COc1ccccc1)C1CC1	N[CH]C(COc1ccccc1)C1CC1 + [H]	93.4
cyanomethyl	N#CCCC(CN)C1CC1	N#CCCC([CH]N)C1CC1 + [H]	93.3

substituent	molecule	product	bond dissociation enthalpy (kcal/mol)
cyclopropyl	O=C(NCS)NCC1CC1	O=C([N]CC1CC1)NCS + [H]	103.4
formyl	O=CCNC(=O)NCS	O=CC[N]C(=O)NCS + [H]	105.1
aminomethyl	NCCNC(=O)NCS	NCC[N]C(=O)NCS + [H]	102.1
cyano	N#CCNC(=O)NCS	N#CC[N]C(=O)NCS + [H]	102.9
tert-butyl	CC(C)(C)CNC(=O)NCS	CC(C)(C)C[N]C(=O)NCS + [H]	102.8
amino	NCNC(=O)NCS	NC[N]C(=O)NCS + [H]	103.1
trifluoromethyl	O=C(NCS)NCC(F)(F)F	O=C([N]CC(F)(F)F)NCS + [H]	103.6
carboxy	O=C(O)CNC(=O)NCS	O=C(O)C[N]C(=O)NCS + [H]	104.3
nitro	O=C(NCS)NC[N+](=O)[O-]	O=C([N]C[N+](=O)[O-])NCS + [H]	107.9
acetyl	CC(=O)CNC(=O)NCS	CC(=O)C[N]C(=O)NCS + [H]	104.0
methylthio	CSCNC(=O)NCS	CSC[N]C(=O)NCS + [H]	101.8
fluoro	O=C(NCF)NCS	O=C([N]CF)NCS + [H]	105.3
carbamoyl	NC(=O)CNC(=O)NCS	NC(=O)C[N]C(=O)NCS + [H]	101.4
mercapto	O=C(NCS)NCS	O=C([N]CS)NCS + [H]	102.6
dimethylamino	CN(C)CNC(=O)NCS	CN(C)C[N]C(=O)NCS + [H]	105.6
acetoxy	CC(=O)OCNC(=O)NCS	CC(=O)OC[N]C(=O)NCS + [H]	106.7
bromo	O=C(NCS)NCBr	O=C([N]CBr)NCS + [H]	104.5
methyl	CCNC(=O)NCS	CC[N]C(=O)NCS + [H]	103.1
hydroxy	O=C(NCO)NCS	O=C([N]CO)NCS + [H]	105.0
acetamido	CC(=O)NCNC(=O)NCS	CC(=O)NC[N]C(=O)NCS + [H]	105.6